## Effects of one substituent, calculated (isolated molecules, 298.15 K, ±0.6 kcal/mol)

### Bond dissociation enthalpy

{"substituent": "tert-butyl", "molecule": "CC(C)(C)c1cnc([N+](=O)[O-])cn1", "product": "CC(C)(C)c1[c]nc([N+](=O)[O-])cn1 + [H]", "bond_dissociation_enthalpy_kcal_per_mol": 107.7}
{"substituent": "benzyl", "molecule": "O=[N+]([O-])c1cnc(Cc2ccccc2)cn1", "product": "O=[N+]([O-])c1cnc(Cc2ccccc2)[c]n1 + [H]", "bond_dissociation_enthalpy_kcal_per_mol": 108.5}
{"substituent": "ethyl", "molecule": "CCc1cnc([N+](=O)[O-])cn1", "product": "CCc1[c]nc([N+](=O)[O-])cn1 + [H]", "bond_dissociation_enthalpy_kcal_per_mol": 108.6}
{"substituent": "aminomethyl", "molecule": "NCc1cnc([N+](=O)[O-])cn1", "product": "NCc1[c]nc([N+](=O)[O-])cn1 + [H]", "bond_dissociation_enthalpy_kcal_per_mol": 108.7}
{"substituent": "H", "molecule": "O=[N+]([O-])c1cnccn1", "product": "O=[N+]([O-])c1cnc[c]n1 + [H]", "bond_dissociation_enthalpy_kcal_per_mol": 109.2}
{"substituent": "hydroxy", "molecule": "O=[N+]([O-])c1cnc(O)cn1", "product": "O=[N+]([O-])c1cnc(O)[c]n1 + [H]", "bond_dissociation_enthalpy_kcal_per_mol": 109.6}
{"substituent": "chloro", "molecule": "O=[N+]([O-])c1cnc(Cl)cn1", "product": "O=[N+]([O-])c1cnc(Cl)[c]n1 + [H]", "bond_dissociation_enthalpy_kcal_per_mol": 110.3}
{"substituent": "cyano", "molecule": "N#Cc1cnc([N+](=O)[O-])cn1", "product": "N#Cc1[c]nc([N+](=O)[O-])cn1 + [H]", "bond_dissociation_enthalpy_kcal_per_mol": 110.5}

{"substituent": "benzyl", "molecule": "CC(C=O)CCCc1ccccc1", "product": "C[C](C=O)CCCc1ccccc1 + [H]", "bond_dissociation_enthalpy_kcal_per_mol": 85.3}
{"substituent": "aminomethyl", "molecule": "CC(C=O)CCCN", "product": "C[C](C=O)CCCN + [H]", "bond_dissociation_enthalpy_kcal_per_mol": 85.5}
{"substituent": "cyclopropyl", "molecule": "CC(C=O)CCC1CC1", "product": "C[C](C=O)CCC1CC1 + [H]", "bond_dissociation_enthalpy_kcal_per_mol": 85.7}
{"substituent": "methyl", "molecule": "CCCC(C)C=O", "product": "CCC[C](C)C=O + [H]", "bond_dissociation_enthalpy_kcal_per_mol": 85.9}
{"substituent": "methylsulfonyl", "molecule": "CC(C=O)CCS(C)(=O)=O", "product": "C[C](C=O)CCS(C)(=O)=O + [H]", "bond_dissociation_enthalpy_kcal_per_mol": 85.9}
{"substituent": "vinyl", "molecule": "C=CCCC(C)C=O", "product": "C=CCC[C](C)C=O + [H]", "bond_dissociation_enthalpy_kcal_per_mol": 86.0}
{"substituent": "mercapto", "molecule": "CC(C=O)CCS", "product": "C[C](C=O)CCS + [H]", "bond_dissociation_enthalpy_kcal_per_mol": 86.8}
{"substituent": "trifluoromethyl", "molecule": "CC(C=O)CCC(F)(F)F", "product": "C[C](C=O)CCC(F)(F)F + [H]", "bond_dissociation_enthalpy_kcal_per_mol": 87.7}

### Hydrolysis of the C(=O)-N bond with O

{"substituent": "chloro", "molecule": "N#Cc1cccc(C(=O)NCCl)c1", "product": "N#Cc1cccc(C(=O)O)c1 + NCCl", "reaction_enthalpy_kcal_per_mol": 0.4}
{"substituent": "trifluoromethyl", "molecule": "N#Cc1cccc(C(=O)NCC(F)(F)F)c1", "product": "N#Cc1cccc(C(=O)O)c1 + NCC(F)(F)F", "reaction_enthalpy_kcal_per_mol": 2.5}
{"substituent": "nitro", "molecule": "N#Cc1cccc(C(=O)NC[N+](=O)[O-])c1", "product": "N#Cc1cccc(C(=O)O)c1 + NC[N+](=O)[O-]", "reaction_enthalpy_kcal_per_mol": 2.8}
{"substituent": "ethynyl", "molecule": "C#CCNC(=O)c1cccc(C#N)c1", "product": "C#CCN + N#Cc1cccc(C(=O)O)c1", "reaction_enthalpy_kcal_per_mol": 4.3}
{"substituent": "methylthio", "molecule": "CSCNC(=O)c1cccc(C#N)c1", "product": "CSCN + N#Cc1cccc(C(=O)O)c1", "reaction_enthalpy_kcal_per_mol": 5.2}
{"substituent": "hydroxy", "molecule": "N#Cc1cccc(C(=O)NCO)c1", "product": "N#Cc1cccc(C(=O)O)c1 + NCO", "reaction_enthalpy_kcal_per_mol": 5.5}
{"substituent": "amino", "molecule": "N#Cc1cccc(C(=O)NCN)c1", "product": "N#Cc1cccc(C(=O)O)c1 + NCN", "reaction_enthalpy_kcal_per_mol": 6.2}
{"substituent": "isopropyl", "molecule": "CC(C)CNC(=O)c1cccc(C#N)c1", "product": "CC(C)CN + N#Cc1cccc(C(=O)O)c1", "reaction_enthalpy_kcal_per_mol": 6.9}